# Bond dissociation enthalpies, computed (isolated molecules, 298.15 K, ±0.5 kcal/mol)

## NCOC(=O)O

| bond | radicals formed | bond dissociation enthalpy (kcal/mol) |
| --- | --- | --- |
| C-O | NCO[C]=O + hydroxyl radical, [OH] | 110.9 |
| O-H | NCOC([O])=O + hydrogen atom, [H] | 110.1 |
| N-H | [NH]COC(=O)O + hydrogen atom, [H] | 103.8 |
| C-O | NC[O] + O=[C]O | 101.5 |
| C-H | N[CH]OC(=O)O + hydrogen atom, [H] | 99.0 |
| C-N | amino radical, [NH2] + [CH2]OC(=O)O | 91.8 |
| C-O | [CH2]N + [O]C(=O)O | 88.3 |

## O=C(O)OCC(F)(F)F

| bond | radicals formed | bond dissociation enthalpy (kcal/mol) |
| --- | --- | --- |
| C-F | O=C(O)OC[C](F)F + fluorine atom, [F] | 126.7 |
| C-O | O=[C]OCC(F)(F)F + hydroxyl radical, [OH] | 112.5 |
| O-H | [O]C(=O)OCC(F)(F)F + hydrogen atom, [H] | 111.6 |
| C-O | O=[C]O + [O]CC(F)(F)F | 100.7 |
| C-H | O=C(O)O[CH]C(F)(F)F + hydrogen atom, [H] | 100.6 |
| C-C | [CH2]OC(=O)O + F[C](F)F | 96.1 |
| C-O | [O]C(=O)O + [CH2]C(F)(F)F | 87.5 |

## O=C(O)OCC(F)F

| bond | radicals formed | bond dissociation enthalpy (kcal/mol) |
| --- | --- | --- |
| C-F | O=C(O)OC[CH]F + fluorine atom, [F] | 119.1 |
| C-O | O=[C]OCC(F)F + hydroxyl radical, [OH] | 113.0 |
| O-H | [O]C(=O)OCC(F)F + hydrogen atom, [H] | 111.5 |
| C-H | O=C(O)OC[C](F)F + hydrogen atom, [H] | 102.5 |
| C-O | O=[C]O + [O]CC(F)F | 101.4 |
| C-H | O=C(O)O[CH]C(F)F + hydrogen atom, [H] | 100.3 |
| C-C | [CH2]OC(=O)O + F[CH]F | 92.9 |
| C-O | [O]C(=O)O + [CH2]C(F)F | 88.8 |

## O=C(O)OCC1CCC1

| bond | radicals formed | bond dissociation enthalpy (kcal/mol) |
| --- | --- | --- |
| C-O | O=[C]OCC1CCC1 + hydroxyl radical, [OH] | 111.6 |
| O-H | [O]C(=O)OCC1CCC1 + hydrogen atom, [H] | 109.9 |
| C-O | O=[C]O + [O]CC1CCC1 | 101.5 |
| C-H | O=C(O)OCC1[CH]CC1 + hydrogen atom, [H] | 100.7 |
| C-H | O=C(O)OCC1C[CH]C1 + hydrogen atom, [H] | 99.9 |
| C-H | O=C(O)OC[C]1CCC1 + hydrogen atom, [H] | 98.7 |
| C-H | O=C(O)O[CH]C1CCC1 + hydrogen atom, [H] | 97.3 |
| C-C | [CH2]OC(=O)O + [CH]1CCC1 | 91.4 |
| C-O | [O]C(=O)O + [CH2]C1CCC1 | 89.5 |